Computed geometry and vibrations (isolated molecules, Å, at the energy minimum)

CC(=O)N/C=C(\O)CB(O)O, C5H10BNO4:

Vibrational wavenumbers, cm⁻¹: 28, 41, 49, 71, 97, 117, 190, 274, 301, 314, 335, 437, 439, 499, 516, 527, 532, 576, 606, 628, 646, 677, 798, 832, 872, 900, 988, 1007, 1012, 1041, 1059, 1156, 1190, 1215, 1254, 1272, 1352, 1354, 1392, 1408, 1432, 1444, 1480, 1495, 1549, 1746, 1781, 2992, 3057, 3088, 3140, 3149, 3260, 3649, 3758, 3852, 3897
Zero-point energy: 4.511 eV
Entropy at 298.15 K (vibrations below 60 cm^-1 counted as 60): 467.3 J/(mol K)
Rotational constants (GHz): 2.819, 0.412, 0.379

21
CC(=O)N/C=C(\O)CB(O)O C5H10BNO4
C -1.1089 -0.0710 3.9444
C -1.2619 -0.6247 2.5500
O -1.9191 -1.6237 2.3174
N -0.6241 0.0759 1.5702
C -0.6792 -0.2977 0.2256
C -0.0358 0.3959 -0.7160
O 0.6417 1.5303 -0.3345
C -0.0578 0.0573 -2.1745
B 1.3641 -0.0505 -2.8495
O 1.6759 -0.8968 -3.8689
O 2.3467 0.7956 -2.4133
H -0.7669 -0.8697 4.5975
H -2.0866 0.2513 4.2966
H -0.4156 0.7655 3.9995
H -0.0860 0.8921 1.8013
H -1.2827 -1.1622 0.0102
H 1.3972 1.6428 -0.9231
H -0.6292 -0.8611 -2.3136
H -0.6036 0.8452 -2.7103
H 0.9570 -1.4741 -4.1246
H 3.1748 0.6796 -2.8844

CC[C@H]1CC[C@H](c2ccco2)C1=O, C11H14O2:

Vibrational wavenumbers, cm⁻¹: 27, 45, 77, 92, 134, 169, 215, 250, 294, 309, 356, 377, 485, 547, 558, 609, 657, 703, 742, 758, 775, 817, 819, 876, 886, 900, 913, 934, 954, 984, 995, 1025, 1032, 1079, 1099, 1105, 1163, 1166, 1181, 1185, 1210, 1230, 1274, 1277, 1282, 1302, 1310, 1332, 1352, 1365, 1392, 1419, 1422, 1496, 1499, 1508, 1511, 1515, 1553, 1648, 1801, 2989, 3026, 3033, 3036, 3046, 3062, 3085, 3109, 3111, 3118, 3121, 3258, 3269, 3292
Zero-point energy: 6.233 eV
Entropy at 298.15 K (vibrations below 60 cm^-1 counted as 60): 456.8 J/(mol K)
Rotational constants (GHz): 2.079, 0.427, 0.404

27
CC[C@H]1CC[C@H](c2ccco2)C1=O C11H14O2
C 2.2981 2.5323 -1.9925
C 1.1973 2.3818 -0.9526
C 0.7753 0.9372 -0.7511
C 1.8142 -0.0189 -0.1644
C 0.9785 -1.1831 0.3768
C -0.2368 -0.5018 1.0178
C -1.4754 -1.3068 1.0922
C -2.3315 -1.6232 2.0953
C -3.3763 -2.4064 1.5043
C -3.0728 -2.5019 0.1892
O -1.9160 -1.8389 -0.0851
C -0.4085 0.7887 0.1931
O -1.3228 1.5635 0.3080
H 3.2008 1.9979 -1.6967
H 2.5630 3.5787 -2.1342
H 1.9768 2.1349 -2.9561
H 1.5322 2.7861 0.0065
H 0.3193 2.9598 -1.2413
H 0.4295 0.5231 -1.7081
H 2.5584 -0.3401 -0.8899
H 2.3408 0.4791 0.6556
H 0.6413 -1.8110 -0.4489
H 1.5197 -1.8127 1.0794
H 0.0089 -0.1736 2.0317
H -2.2342 -1.3270 3.1246
H -4.2327 -2.8354 1.9924
H -3.5471 -2.9825 -0.6459

C[Si](C)(C)CC(=O)NCc1ccncc1, C11H18N2OSi:

Vibrational wavenumbers, cm⁻¹: 20, 27, 38, 66, 82, 111, 133, 156, 160, 174, 183, 190, 216, 219, 231, 268, 312, 352, 383, 438, 467, 507, 570, 610, 647, 677, 678, 680, 692, 706, 718, 737, 763, 804, 812, 821, 859, 867, 873, 878, 891, 900, 984, 1006, 1009, 1022, 1059, 1092, 1108, 1132, 1163, 1237, 1240, 1247, 1280, 1289, 1292, 1298, 1303, 1373, 1386, 1446, 1454, 1456, 1457, 1460, 1469, 1472, 1476, 1480, 1529, 1538, 1610, 1647, 1730, 3020, 3027, 3030, 3047, 3075, 3101, 3108, 3111, 3112, 3114, 3116, 3121, 3138, 3167, 3174, 3185, 3204, 3631
Zero-point energy: 7.448 eV
Entropy at 298.15 K (vibrations below 60 cm^-1 counted as 60): 560.2 J/(mol K)
Rotational constants (GHz): 0.814, 0.360, 0.312

33
C[Si](C)(C)CC(=O)NCc1ccncc1 C11H18N2OSi
C -1.2851 0.7588 -3.6789
Si -0.8862 0.1626 -1.9559
C -1.3172 -1.6365 -1.7572
C 0.9241 0.4383 -1.5841
C -1.9264 1.1889 -0.7462
C -1.6912 0.7556 0.6681
O -2.2711 -0.1908 1.1773
N -0.7419 1.4682 1.3494
C -0.1967 0.9590 2.5967
C 0.9070 -0.0379 2.3531
C 0.6200 -1.3622 2.0267
C 1.6698 -2.2227 1.7327
N 2.9578 -1.8630 1.7439
C 3.2225 -0.5955 2.0657
C 2.2441 0.3433 2.3745
H -1.0544 1.8183 -3.7978
H -0.7076 0.2072 -4.4222
H -2.3421 0.6177 -3.9079
H -0.6916 -2.2591 -2.3986
H -1.1739 -1.9533 -0.7239
H -2.3600 -1.8226 -2.0160
H 1.1906 1.4960 -1.6378
H 1.5437 -0.0916 -2.3096
H 1.1922 0.0686 -0.5925
H -2.9788 1.0299 -0.9801
H -1.6949 2.2470 -0.8861
H -0.1720 2.1020 0.8166
H 0.1749 1.7999 3.1802
H -1.0180 0.4943 3.1362
H -0.4046 -1.7050 1.9927
H 1.4699 -3.2547 1.4742
H 4.2683 -0.3162 2.0770
H 2.5287 1.3558 2.6296

Cc1cnc(CN)cn1, C6H9N3:

Vibrational wavenumbers, cm⁻¹: 44, 67, 104, 206, 262, 317, 378, 397, 416, 488, 587, 654, 740, 791, 867, 881, 919, 940, 960, 1010, 1055, 1065, 1117, 1155, 1199, 1255, 1282, 1331, 1349, 1386, 1409, 1420, 1486, 1490, 1497, 1523, 1577, 1629, 1670, 3052, 3054, 3102, 3126, 3141, 3170, 3172, 3495, 3578
Zero-point energy: 4.080 eV
Entropy at 298.15 K (vibrations below 60 cm^-1 counted as 60): 386.8 J/(mol K)
Rotational constants (GHz): 4.739, 0.999, 0.867

18
Cc1cnc(CN)cn1 C6H9N3
C 2.8125 -1.4828 0.4249
C 1.5461 -0.7326 0.1560
C 0.3379 -1.3861 -0.0948
N -0.7955 -0.7374 -0.3452
C -0.7358 0.5980 -0.3477
C -2.0195 1.3384 -0.6223
N -3.1290 0.9745 0.2505
C 0.4672 1.2506 -0.0928
N 1.6040 0.6017 0.1573
H 2.6331 -2.5539 0.4825
H 3.2543 -1.1457 1.3604
H 3.5344 -1.2910 -0.3673
H 0.2920 -2.4679 -0.0931
H -1.8449 2.4112 -0.5446
H -2.3216 1.1364 -1.6504
H -2.8892 1.1825 1.2117
H -3.2602 -0.0284 0.2033
H 0.5142 2.3325 -0.0883

CN(C)c1ccc(Cc2ccccc2)c(S(=O)(=O)CC#N)c1, C17H18N2O2S:

Vibrational wavenumbers, cm⁻¹: 29, 35, 46, 47, 61, 69, 100, 127, 132, 141, 154, 190, 206, 214, 227, 274, 280, 304, 318, 342, 351, 357, 410, 412, 416, 427, 458, 474, 520, 534, 546, 562, 601, 626, 628, 690, 710, 719, 739, 762, 802, 815, 846, 866, 868, 888, 894, 916, 956, 964, 967, 992, 993, 1008, 1019, 1050, 1073, 1090, 1101, 1139, 1154, 1164, 1173, 1176, 1196, 1201, 1206, 1209, 1224, 1244, 1265, 1278, 1300, 1332, 1346, 1351, 1375, 1384, 1393, 1430, 1445, 1460, 1481, 1487, 1490, 1497, 1504, 1520, 1532, 1535, 1551, 1596, 1630, 1650, 1658, 2299, 2991, 2998, 3046, 3075, 3080, 3091, 3124, 3140, 3142, 3150, 3172, 3173, 3181, 3190, 3198, 3208, 3219, 3243
Zero-point energy: 8.719 eV
Entropy at 298.15 K (vibrations below 60 cm^-1 counted as 60): 625.1 J/(mol K)
Rotational constants (GHz): 0.441, 0.195, 0.176

40
CN(C)c1ccc(Cc2ccccc2)c(S(=O)(=O)CC#N)c1 C17H18N2O2S
C -2.0026 -3.1010 2.5122
N -0.9910 -2.1652 2.9589
C -0.4503 -2.3538 4.2876
C -0.1953 -1.5593 2.0125
C 0.9522 -0.8303 2.3616
C 1.7022 -0.1767 1.3948
C 1.3896 -0.2039 0.0366
C 2.2332 0.5933 -0.9275
C 1.5110 1.7994 -1.4869
C 1.5862 2.1021 -2.8457
C 0.8971 3.1918 -3.3691
C 0.1204 3.9924 -2.5381
C 0.0455 3.7031 -1.1787
C 0.7377 2.6151 -0.6585
C 0.2626 -0.9702 -0.3029
S -0.3097 -1.1723 -1.9634
O 0.7693 -1.0169 -2.8905
O -1.1433 -2.3341 -2.0166
C -1.3998 0.2383 -2.2405
C -2.4820 0.2825 -1.2714
N -3.3239 0.3106 -0.4797
C -0.5048 -1.6374 0.6462
H -2.5534 -3.4559 3.3780
H -1.5765 -3.9638 1.9885
H -2.7105 -2.6082 1.8478
H 0.4713 -2.9468 4.2857
H -1.1905 -2.8651 4.8953
H -0.2408 -1.3949 4.7601
H 1.2660 -0.7618 3.3916
H 2.5753 0.3810 1.7092
H 2.5721 -0.0293 -1.7516
H 3.1194 0.9291 -0.3852
H 2.1614 1.4601 -3.4990
H 0.9573 3.4073 -4.4267
H -0.4237 4.8327 -2.9453
H -0.5577 4.3178 -0.5256
H 0.6566 2.3814 0.3956
H -1.7830 0.0796 -3.2487
H -0.8073 1.1510 -2.2083
H -1.3404 -2.2215 0.2977

CCC(F)(F)[C@H]1CC[C@H](NC(=O)c2cccs2)O1, C12H15F2NO2S:

Vibrational wavenumbers, cm⁻¹: 25, 28, 37, 54, 78, 97, 108, 144, 158, 196, 214, 218, 236, 272, 283, 324, 371, 422, 436, 471, 474, 481, 513, 564, 574, 576, 671, 693, 727, 754, 764, 772, 789, 792, 820, 853, 879, 887, 920, 931, 951, 983, 996, 1006, 1033, 1064, 1082, 1090, 1097, 1104, 1116, 1143, 1167, 1197, 1220, 1230, 1267, 1271, 1280, 1316, 1324, 1334, 1346, 1374, 1386, 1394, 1398, 1421, 1430, 1457, 1484, 1492, 1506, 1512, 1513, 1519, 1568, 1719, 3050, 3070, 3072, 3087, 3089, 3099, 3118, 3131, 3138, 3144, 3160, 3207, 3228, 3252, 3628
Zero-point energy: 7.121 eV
Entropy at 298.15 K (vibrations below 60 cm^-1 counted as 60): 563.1 J/(mol K)
Rotational constants (GHz): 1.029, 0.149, 0.139

33
CCC(F)(F)[C@H]1CC[C@H](NC(=O)c2cccs2)O1 C12H15F2NO2S
C -2.6813 3.2086 -0.7469
C -2.5512 2.9247 0.7421
C -1.1223 2.8121 1.2073
F -0.4855 4.0152 1.0496
F -1.1234 2.5647 2.5521
C -0.2653 1.7703 0.5033
C 1.0603 1.4912 1.2113
C 0.7648 0.2138 1.9947
C -0.2309 -0.4858 1.0899
N 0.4294 -1.2257 0.0171
C 0.9692 -2.4484 0.2806
O 1.0947 -2.8732 1.4192
C 1.4178 -3.2260 -0.8930
C 1.5216 -2.8684 -2.2147
C 2.0054 -3.9245 -3.0251
C 2.2572 -5.0553 -2.2950
S 1.9179 -4.8457 -0.6370
O -0.9903 0.5362 0.4793
H -3.7257 3.3663 -1.0065
H -2.3161 2.3731 -1.3418
H -2.1264 4.1029 -1.0259
H -3.0480 1.9926 1.0034
H -3.0012 3.7240 1.3310
H -0.1188 2.1169 -0.5201
H 1.3619 2.3206 1.8445
H 1.8403 1.3171 0.4734
H 1.6375 -0.4047 2.1791
H 0.2815 0.4447 2.9416
H -0.9099 -1.1474 1.6248
H 0.0610 -1.0536 -0.9029
H 1.2846 -1.8846 -2.5919
H 2.1634 -3.8511 -4.0893
H 2.6279 -6.0006 -2.6542